Computed conformers (gas phase, atoms numbered as in the SMILES, hydrogens last, machine-learned potential, ±0.4 kJ/mol):

C=C[C@H](O/C=C\Cl)c1ccccc1

conformer,shape,energy above the lowest (kJ/mol)
1,C1-C2-C3-O4 2°; C2-C3-O4-C5 175°; C3-O4-C5-C6 -180°; C2-C3-C8-C9 -110°,0.00
2,C1-C2-C3-O4 -122°; C2-C3-O4-C5 68°; C3-O4-C5-C6 -175°; C2-C3-C8-C9 -70°,1.23
3,C1-C2-C3-O4 -124°; C2-C3-O4-C5 172°; C3-O4-C5-C6 156°; C2-C3-C8-C9 -93°,1.26
4,C1-C2-C3-O4 6°; C2-C3-O4-C5 78°; C3-O4-C5-C6 -159°; C2-C3-C8-C9 -100°,2.91
5,C1-C2-C3-O4 -117°; C2-C3-O4-C5 -68°; C3-O4-C5-C6 166°; C2-C3-C8-C9 -16°,7.88

C#Cc1ccc([C@H](C)COC(=O)c2ccc3cocc3c2)cc1

conformer,shape,energy above the lowest (kJ/mol)
1,C5-C6-C7-C8 -133°; C6-C7-C9-O10 -50°; C7-C9-O10-C11 -77°; C9-O10-C11-O12 -8°; O10-C11-C13-C14 170°,0.00
2,C5-C6-C7-C8 52°; C6-C7-C9-O10 -53°; C7-C9-O10-C11 -79°; C9-O10-C11-O12 -5°; O10-C11-C13-C14 -8°,1.86
3,C5-C6-C7-C8 47°; C6-C7-C9-O10 -178°; C7-C9-O10-C11 81°; C9-O10-C11-O12 1°; O10-C11-C13-C14 0°,3.36
4,C5-C6-C7-C8 60°; C6-C7-C9-O10 -173°; C7-C9-O10-C11 -177°; C9-O10-C11-O12 1°; O10-C11-C13-C14 -1°,5.12

CSc1cccc(CC#N)c1

conformer,shape,energy above the lowest (kJ/mol)
1,C1-S2-C3-C4 178°; C6-C7-C8-C9 166°,0.00
2,C1-S2-C3-C4 0°; C6-C7-C8-C9 -8°,2.03
3,C1-S2-C3-C4 174°; C6-C7-C8-C9 -30°,2.98
4,C1-S2-C3-C4 179°; C6-C7-C8-C9 -88°,4.31
5,C1-S2-C3-C4 57°; C6-C7-C8-C9 -86°,8.88

CC(=O)[C@H]([C@H]1CCN[C@H](C)O1)n1nnc(Cl)n1

conformer,shape,energy above the lowest (kJ/mol)
1,C1-C2-C4-C5 168°; C2-C4-C5-C6 73°; C2-C4-N12-N13 -118°; C4 on C5 equatorial; C10 on C9 axial,0.00
2,C1-C2-C4-C5 95°; C2-C4-C5-C6 55°; C2-C4-N12-N13 88°; C4 on C5 equatorial; C10 on C9 axial,2.28
3,C1-C2-C4-C5 112°; C2-C4-C5-C6 -177°; C2-C4-N12-N13 65°; C4 on C5 equatorial; C10 on C9 axial,3.46
4,C1-C2-C4-C5 169°; C2-C4-C5-C6 68°; C2-C4-N12-N13 -115°,10.46
5,C1-C2-C4-C5 94°; C2-C4-C5-C6 54°; C2-C4-N12-N13 -96°,12.10

CC(=O)[C@H]([C@H]1CCN[C@@H](C)O1)n1nnc(Cl)n1

conformer,shape,energy above the lowest (kJ/mol)
1,C1-C2-C4-C5 169°; C2-C4-C5-C6 72°; C2-C4-N12-N13 -118°; C4 on C5 equatorial; C10 on C9 equatorial,0.00
2,C1-C2-C4-C5 112°; C2-C4-C5-C6 -177°; C2-C4-N12-N13 -116°; C4 on C5 equatorial; C10 on C9 equatorial,0.96
3,C1-C2-C4-C5 101°; C2-C4-C5-C6 57°; C2-C4-N12-N13 -98°; C4 on C5 equatorial; C10 on C9 equatorial,1.38
4,C1-C2-C4-C5 -74°; C2-C4-C5-C6 -38°; C2-C4-N12-N13 -85°; C4 on C5 equatorial; C10 on C9 equatorial,5.70
5,C1-C2-C4-C5 169°; C2-C4-C5-C6 72°; C2-C4-N12-N13 -117°; C4 on C5 equatorial; C10 on C9 equatorial,10.11

CC(=O)[C@H]([C@@H]1CCN[C@H](C)O1)n1nnc(Cl)n1

conformer,shape,energy above the lowest (kJ/mol)
1,C1-C2-C4-C5 158°; C2-C4-C5-C6 -62°; C2-C4-N12-N13 -118°; C4 on C5 equatorial; C10 on C9 equatorial,0.00
2,C1-C2-C4-C5 101°; C2-C4-C5-C6 80°; C2-C4-N12-N13 -84°; C4 on C5 equatorial; C10 on C9 equatorial,1.26
3,C1-C2-C4-C5 -169°; C2-C4-C5-C6 -166°; C2-C4-N12-N13 -125°; C4 on C5 equatorial; C10 on C9 equatorial,2.99
4,C1-C2-C4-C5 45°; C2-C4-C5-C6 175°; C2-C4-N12-N13 69°; C4 on C5 equatorial; C10 on C9 equatorial,4.54